**Calculated geometry (isolated molecules, Å, at the energy minimum)**

16
C5H5Cl2FO3
C 1.7288 0.6990 0.4323
C -0.6369 -1.2915 -0.4048
H 0.2824 0.5469 2.0000
Cl -2.2285 1.2177 1.1093
Cl -2.0582 -2.2777 -0.0509
O 2.5325 -0.3253 0.1456
H 2.0392 -1.1484 0.2744
H -1.9429 0.1131 -1.4554
C 0.3320 0.3235 0.9373
H -0.4313 2.0285 -0.1659
C -0.9532 0.0708 -1.0172
H -0.2035 0.2594 -1.7869
O 2.0643 1.8436 0.3246
F 0.1469 -2.0232 -1.2451
C -0.7467 1.0370 0.1364
O 0.0750 -1.0735 0.7665
SMILES: O=C(O)[C@@H]1O[C@@](F)(Cl)C[C@H]1Cl

25
C6H10N2O5S2
C 0.2691 1.4622 2.7467
H -0.5549 -0.9510 -4.6551
C 0.0777 -1.0322 -1.2863
C -0.7045 1.4420 3.8863
C 0.0728 0.4647 1.6899
H 1.4358 -1.3524 -2.9303
H -0.7337 -0.2575 1.7599
H -0.1273 0.4521 -3.6638
O -0.0902 1.7587 5.0363
N 1.0462 -0.0648 -0.7861
S -1.6159 -0.2991 -1.3674
H 0.1097 -1.8863 -0.6161
N -1.8399 -0.5495 -3.0497
O 1.6911 -1.4432 1.1530
H 0.0825 -2.4899 -2.8667
H 1.2614 1.8482 2.9323
C 0.3700 -1.4465 -2.7323
O 2.5047 0.9106 0.9179
H -0.7550 1.6990 5.7345
S 1.4973 -0.0835 0.7751
H -2.2750 -1.4566 -3.1788
O -0.2969 1.8053 1.4837
O -1.8655 1.1619 3.7882
C -0.4998 -0.5726 -3.6361
H 0.9402 0.8804 -1.1350
SMILES: O=C(O)[C@@H]1O[C@H]1S(=O)(=O)N[C@@H]1CCNS1

25
C6H10N2O5S2
C 2.6339 0.8488 -1.1709
N 3.1007 1.3708 1.1285
C 1.3702 0.2601 -0.5423
H -2.2241 0.4928 0.9160
C -1.8118 -0.3219 0.3313
H 2.4117 1.2114 -2.1725
S -1.2116 0.1408 -1.2780
H -2.2391 -2.3965 -0.2874
O -0.8774 -1.0629 -1.9619
S 1.6148 0.5136 1.2680
H 4.1379 2.2720 -0.4522
O -1.0134 -1.2534 1.0245
O -4.1870 -2.8580 1.2158
C -3.3181 -1.9078 1.5931
H 3.8527 0.6956 1.2140
H 1.2489 -0.7929 -0.7766
N 0.1703 0.9460 -1.0126
H 3.3926 0.0683 -1.2409
O -2.1498 1.0847 -1.7823
C 3.1286 1.9375 -0.2193
H 0.0121 1.8690 -0.6290
H -4.8493 -2.9257 1.9156
H 2.4636 2.8027 -0.2389
C -2.2777 -1.6967 0.5351
O -3.3786 -1.2982 2.6230
SMILES: O=C(O)[C@@H]1O[C@H]1S(=O)(=O)N[C@H]1CCNS1

31
C10H14ClF2NO3
C -1.0880 -0.3042 0.9897
H -0.9532 0.9525 -1.4031
C 1.6024 0.7143 -1.9283
H 1.3511 1.5118 -2.6255
O 0.2532 -0.6948 1.1717
H 0.3340 1.6755 2.2145
F -1.5068 1.9458 2.9030
C -0.6391 2.0062 1.8569
H 0.1215 -0.5284 -2.9592
C -0.4184 1.4609 -0.5979
H 1.6352 1.6137 0.0609
H 1.7438 -1.2311 -2.9074
H -2.2317 1.4757 0.5809
H 0.6645 -3.0497 0.0038
H -0.4180 2.5244 -0.8310
F -0.5405 3.3170 1.5028
H 0.5400 -3.2463 -1.7744
C 1.0679 -0.4694 0.0424
C 1.0184 0.9425 -0.5363
H 2.0734 -0.7165 0.3941
O -3.1739 -0.5137 2.0344
H 2.6881 0.6432 -1.8679
H -3.6127 -0.7729 2.8541
C -1.1837 1.1979 0.6987
Cl 2.7838 -3.0504 -1.0580
C -1.8563 -0.7340 2.2222
C 0.9713 -2.6704 -0.9643
H -1.5279 -0.8348 0.1387
N 0.6786 -1.3066 -1.0825
O -1.3949 -1.2169 3.2145
C 1.0179 -0.6413 -2.3475
SMILES: O=C(O)[C@@H]1O[C@@H]2[C@@H](CCN2CCl)C[C@@H]1C(F)F

31
C10H14ClF2NO3
H 1.9796 3.0428 -0.8970
H 1.4172 0.2139 3.9154
H 1.0191 1.5422 2.7749
C -1.7297 0.6053 -2.8702
C -0.4539 -1.2172 0.2332
C -0.7992 1.4740 -0.6591
C -0.6562 -1.0096 -1.2551
F -2.6073 -0.3232 -3.3438
C 0.7494 -1.7926 2.2084
H 1.1443 0.2206 0.2650
H -1.4761 2.3274 -0.6804
H 0.0212 -3.2921 0.7747
C -1.4428 0.2995 -1.4179
H -0.8582 0.6135 -3.5160
N 0.4723 -0.3396 2.1686
H -1.4301 -1.2986 0.7213
F -2.3466 1.8174 -2.9731
H 1.7842 -1.9731 2.4996
O 0.9136 1.6699 -2.3735
H -1.2104 -1.8285 -1.7126
C 0.4655 -2.2996 0.7795
H 1.3899 -2.3348 0.2009
O -0.6226 1.1564 0.7117
C 0.2029 0.0146 0.8061
O 1.1680 2.7790 -0.4444
C 0.5144 1.9564 -1.2738
Cl 3.0838 0.4957 2.2565
H -2.4234 0.1676 -0.9525
H 0.0930 -2.2649 2.9389
H 0.3092 -0.9315 -1.7623
C 1.3288 0.5092 2.8769
SMILES: O=C(O)[C@@H]1O[C@@H]2[C@H](CCN2CCl)C[C@@H]1C(F)F